**Conformers of CP(C)[C@H](C=O)/C=C\[Si](C)(C)C (computed, isolated molecules, atoms numbered as in the SMILES, hydrogens last, ±0.1 kcal/mol)**

conformer,shape,energy above the lowest (kcal/mol)
1,C1-P2-C4-C5 -74°; P2-C4-C5-O6 103°; P2-C4-C7-C8 -129°; C7-C8-Si9-C10 64°,0.00
2,C1-P2-C4-C5 81°; P2-C4-C5-O6 -103°; P2-C4-C7-C8 -102°; C7-C8-Si9-C10 -10°,0.17
3,C1-P2-C4-C5 178°; P2-C4-C5-O6 -104°; P2-C4-C7-C8 -115°; C7-C8-Si9-C10 -60°,0.63
4,C1-P2-C4-C5 -58°; P2-C4-C5-O6 90°; P2-C4-C7-C8 -107°; C7-C8-Si9-C10 -62°,0.69
5,C1-P2-C4-C5 -39°; P2-C4-C5-O6 -89°; P2-C4-C7-C8 -100°; C7-C8-Si9-C10 -64°,0.78